Bond strengths, computed (isolated molecules, 298.15 K, from a machine-learned potential, ±2 kJ/mol):

N#CC(O)C(=O)OCc1ccccc1

| bond | radicals formed | bond dissociation enthalpy (kJ/mol) |
| --- | --- | --- |
| C-C | [C]#N + O=C([CH]O)OCc1ccccc1 | 414 |
| C-O | N#C[CH]C(=O)OCc1ccccc1 + [OH] (hydroxyl radical) | 346 |
| C-C | N#C[CH]O + O=[C]OCc1ccccc1 | 327 |
| C-O | N#CC(O)[C]=O + [O]Cc1ccccc1 | 434 |
| C-O | N#CC(O)C([O])=O + [CH2]c1ccccc1 (benzyl radical) | 346 |
| C-C | [CH2]OC(=O)C(O)C#N + [c]1ccccc1 (phenyl radical) | 434 |
| C-H | N#C[C](O)C(=O)OCc1ccccc1 + [H] (hydrogen atom) | 331 |
| O-H | N#CC([O])C(=O)OCc1ccccc1 + [H] (hydrogen atom) | 469 |
| C-H | N#CC(O)C(=O)O[CH]c1ccccc1 + [H] (hydrogen atom) | 379 |
| C-H | N#CC(O)C(=O)OCc1[c]cccc1 + [H] (hydrogen atom) | 473 |
| C-H | N#CC(O)C(=O)OCc1c[c]ccc1 + [H] (hydrogen atom) | 473 |
| C-H | N#CC(O)C(=O)OCc1cc[c]cc1 + [H] (hydrogen atom) | 473 |

N#CCOC(=O)C(O)C#N

| bond | radicals formed | bond dissociation enthalpy (kJ/mol) |
| --- | --- | --- |
| C-C | [C]#N + [CH2]OC(=O)C(O)C#N | 474 |
| C-O | [CH2]C#N + N#CC(O)C([O])=O | 335 |
| C-O | N#CC[O] + N#CC(O)[C]=O | 423 |
| C-C | N#CCO[C]=O + N#C[CH]O | 325 |
| C-O | N#C[CH]C(=O)OCC#N + [OH] (hydroxyl radical) | 342 |
| C-C | N#CCOC(=O)[CH]O + [C]#N | 404 |
| C-H | N#C[CH]OC(=O)C(O)C#N + [H] (hydrogen atom) | 387 |
| C-H | N#CCOC(=O)[C](O)C#N + [H] (hydrogen atom) | 329 |
| O-H | N#CCOC(=O)C([O])C#N + [H] (hydrogen atom) | 470 |

N#CCOC(=O)C(O)C(=O)O

| bond | radicals formed | bond dissociation enthalpy (kJ/mol) |
| --- | --- | --- |
| C-C | [C]#N + [CH2]OC(=O)C(O)C(=O)O | 476 |
| C-O | [CH2]C#N + [O]C(=O)C(O)C(=O)O | 326 |
| C-O | N#CC[O] + O=[C]C(O)C(=O)O | 416 |
| C-C | N#CCO[C]=O + O=C(O)[CH]O | 314 |
| C-O | N#CCOC(=O)[CH]C(=O)O + [OH] (hydroxyl radical) | 364 |
| C-C | N#CCOC(=O)[CH]O + O=[C]O | 304 |
| C-O | N#CCOC(=O)C(O)[C]=O + [OH] (hydroxyl radical) | 458 |
| C-H | N#C[CH]OC(=O)C(O)C(=O)O + [H] (hydrogen atom) | 384 |
| C-H | N#CCOC(=O)[C](O)C(=O)O + [H] (hydrogen atom) | 324 |
| O-H | N#CCOC(=O)C([O])C(=O)O + [H] (hydrogen atom) | 466 |
| O-H | N#CCOC(=O)C(O)C([O])=O + [H] (hydrogen atom) | 468 |

N#CCOC(=O)C(O)C(F)(F)F

| bond | radicals formed | bond dissociation enthalpy (kJ/mol) |
| --- | --- | --- |
| C-C | [C]#N + [CH2]OC(=O)C(O)C(F)(F)F | 475 |
| C-O | [CH2]C#N + [O]C(=O)C(O)C(F)(F)F | 331 |
| C-O | N#CC[O] + O=[C]C(O)C(F)(F)F | 422 |
| C-C | N#CCO[C]=O + O[CH]C(F)(F)F | 367 |
| C-O | N#CCOC(=O)[CH]C(F)(F)F + [OH] (hydroxyl radical) | 388 |
| C-C | N#CCOC(=O)[CH]O + F[C](F)F | 331 |
| C-F | N#CCOC(=O)C(O)[C](F)F + [F] (fluorine atom) | 529 |
| C-H | N#C[CH]OC(=O)C(O)C(F)(F)F + [H] (hydrogen atom) | 385 |
| C-H | N#CCOC(=O)[C](O)C(F)(F)F + [H] (hydrogen atom) | 377 |
| O-H | N#CCOC(=O)C([O])C(F)(F)F + [H] (hydrogen atom) | 473 |